# Geometry and vibrations, calculated (isolated molecules, Å, at the energy minimum)

## CS(=O)(=O)c1cccc2ccc(C(=O)O)cc12, C12H10O4S

27
CS(=O)(=O)c1cccc2ccc(C(=O)O)cc12 C12H10O4S
C 1.789 0.857 2.380
S 1.447 1.976 1.055
O 1.317 3.286 1.621
O 2.404 1.738 0.015
C -0.160 1.470 0.497
C -1.200 2.313 0.800
C -2.515 1.988 0.410
C -2.761 0.818 -0.256
C -1.708 -0.074 -0.576
C -1.973 -1.286 -1.263
C -0.962 -2.150 -1.577
C 0.367 -1.826 -1.222
C 1.433 -2.788 -1.598
O 1.242 -3.805 -2.217
O 2.655 -2.416 -1.172
C 0.662 -0.656 -0.564
C -0.372 0.248 -0.211
H 1.041 0.994 3.156
H 2.777 1.128 2.746
H 1.789 -0.162 2.004
H -0.990 3.227 1.335
H -3.323 2.665 0.647
H -3.768 0.556 -0.552
H -2.995 -1.514 -1.533
H -1.148 -3.077 -2.099
H 3.265 -3.096 -1.481
H 1.690 -0.413 -0.347

Vibrational wavenumbers, cm⁻¹: 45, 56, 73, 105, 110, 188, 192, 208, 226, 277, 290, 306, 340, 353, 411, 445, 475, 496, 513, 542, 543, 564, 591, 611, 650, 682, 717, 762, 771, 784, 817, 845, 866, 890, 948, 955, 974, 977, 997, 1005, 1015, 1079, 1110, 1157, 1164, 1187, 1202, 1229, 1240, 1293, 1353, 1359, 1376, 1389, 1405, 1410, 1458, 1463, 1471, 1486, 1549, 1616, 1641, 1671, 1798, 3059, 3164, 3175, 3182, 3186, 3204, 3217, 3217, 3237, 3780
Zero-point energy: 126.0 kcal/mol
Entropy at 298.15 K (vibrations below 60 cm^-1 counted as 60): 503.5 J/(mol K)
Rotational constants (GHz): 0.645, 0.346, 0.237

## CCO[C@]1(NC)CCNC1, C7H16N2O

26
CCO[C@]1(NC)CCNC1 C7H16N2O
C -1.932 2.576 -0.691
C -1.309 1.485 0.147
O -0.302 0.868 -0.630
C 0.352 -0.229 -0.004
N -0.521 -1.336 0.315
C -1.447 -1.738 -0.735
C 1.149 0.150 1.256
C 2.490 -0.611 1.104
N 2.402 -1.429 -0.115
C 1.459 -0.702 -0.953
H -1.180 3.308 -0.979
H -2.365 2.154 -1.596
H -2.718 3.083 -0.132
H -2.070 0.753 0.440
H -0.880 1.901 1.065
H -1.018 -1.156 1.176
H -0.894 -2.106 -1.596
H -2.100 -0.931 -1.079
H -2.062 -2.555 -0.362
H 1.308 1.227 1.268
H 0.619 -0.126 2.167
H 3.308 0.099 0.986
H 2.719 -1.240 1.960
H 1.957 -2.304 0.134
H 1.944 0.178 -1.378
H 1.092 -1.321 -1.768

Vibrational wavenumbers, cm⁻¹: 50, 69, 124, 153, 154, 187, 243, 267, 274, 345, 367, 402, 451, 522, 667, 708, 731, 797, 813, 826, 874, 908, 940, 960, 979, 1050, 1065, 1079, 1105, 1122, 1131, 1150, 1159, 1172, 1190, 1240, 1251, 1287, 1309, 1311, 1325, 1344, 1378, 1401, 1430, 1460, 1479, 1488, 1491, 1492, 1504, 1505, 1509, 1519, 1527, 1542, 2996, 3015, 3029, 3048, 3054, 3059, 3062, 3095, 3105, 3124, 3128, 3129, 3134, 3138, 3510, 3547
Zero-point energy: 148.7 kcal/mol
Entropy at 298.15 K (vibrations below 60 cm^-1 counted as 60): 428.6 J/(mol K)
Rotational constants (GHz): 2.072, 0.945, 0.788

## CO/C=C/[C@H]1OC[C@](O[C@H](F)c2cnncn2)([N+](=O)[O-])C1(F)F, C11H11F3N4O5

34
CO/C=C/[C@H]1OC[C@](O[C@H](F)c2cnncn2)([N+](=O)[O-])C1(F)F C11H11F3N4O5
C -2.283 2.451 -4.694
O -0.876 2.638 -4.725
C -0.221 2.350 -3.592
C -0.737 1.912 -2.438
C 0.162 1.632 -1.297
O -0.211 2.393 -0.151
C 0.472 1.847 0.966
C 0.579 0.335 0.715
O -0.111 -0.356 1.676
C -0.369 -1.724 1.479
F -1.726 -1.871 1.448
C 0.155 -2.516 2.646
C 0.077 -2.047 3.960
N 0.513 -2.773 4.978
N 1.038 -3.974 4.720
C 1.087 -4.376 3.457
N 0.662 -3.703 2.380
N 2.055 -0.098 0.720
O 2.347 -1.091 1.356
O 2.815 0.587 0.059
C 0.074 0.206 -0.757
F 0.778 -0.685 -1.483
F -1.202 -0.221 -0.725
H -2.646 2.726 -5.677
H -2.738 3.091 -3.937
H -2.526 1.409 -4.484
H 0.842 2.516 -3.708
H -1.793 1.745 -2.291
H 1.209 1.813 -1.562
H 1.465 2.285 1.065
H -0.120 2.028 1.857
H 0.047 -2.098 0.547
H -0.336 -1.079 4.199
H 1.518 -5.353 3.291

Vibrational wavenumbers, cm⁻¹: 23, 30, 34, 49, 61, 66, 74, 88, 124, 138, 167, 178, 195, 236, 241, 266, 271, 286, 299, 324, 338, 346, 362, 371, 412, 431, 454, 493, 513, 583, 608, 630, 652, 665, 683, 726, 745, 778, 816, 826, 852, 890, 916, 934, 975, 980, 987, 1004, 1008, 1018, 1069, 1071, 1088, 1098, 1118, 1141, 1155, 1173, 1184, 1208, 1217, 1244, 1251, 1266, 1288, 1295, 1320, 1322, 1332, 1344, 1364, 1374, 1376, 1412, 1419, 1432, 1473, 1480, 1502, 1504, 1516, 1591, 1607, 1634, 1712, 3031, 3039, 3070, 3103, 3127, 3156, 3171, 3194, 3212, 3214, 3225
Zero-point energy: 150.5 kcal/mol
Entropy at 298.15 K (vibrations below 60 cm^-1 counted as 60): 629.1 J/(mol K)
Rotational constants (GHz): 0.680, 0.131, 0.124

## CO/C=C/[C@H]1OC[C@](O[C@@H](F)c2cnncn2)([N+](=O)[O-])C1(F)F, C11H11F3N4O5

34
CO/C=C/[C@H]1OC[C@](O[C@@H](F)c2cnncn2)([N+](=O)[O-])C1(F)F C11H11F3N4O5
C 5.028 1.883 -2.311
O 4.219 1.440 -3.389
C 3.080 0.820 -3.049
C 2.616 0.581 -1.817
C 1.324 -0.116 -1.644
O 1.492 -1.313 -0.883
C 0.208 -1.756 -0.480
C -0.635 -0.481 -0.257
O -1.024 -0.177 1.023
C -1.641 -1.186 1.754
F -0.689 -1.809 2.528
C -2.666 -0.567 2.662
C -2.508 0.707 3.210
N -3.411 1.216 4.037
N -4.485 0.482 4.331
C -4.592 -0.722 3.782
N -3.723 -1.304 2.945
N -1.880 -0.525 -1.161
O -2.964 -0.345 -0.643
O -1.668 -0.754 -2.338
C 0.301 0.640 -0.799
F 0.893 1.238 0.251
F -0.364 1.588 -1.480
H 5.899 2.349 -2.758
H 4.489 2.609 -1.701
H 5.334 1.040 -1.690
H 2.531 0.511 -3.929
H 3.146 0.873 -0.924
H 0.854 -0.331 -2.609
H 0.320 -2.317 0.443
H -0.250 -2.374 -1.253
H -2.104 -1.945 1.125
H -1.653 1.326 2.981
H -5.479 -1.281 4.043

Vibrational wavenumbers, cm⁻¹: 18, 20, 32, 44, 57, 65, 69, 86, 111, 146, 171, 177, 202, 223, 242, 248, 273, 289, 300, 302, 335, 347, 363, 386, 406, 443, 458, 491, 524, 581, 608, 642, 655, 660, 685, 723, 746, 778, 814, 827, 854, 889, 926, 938, 974, 980, 988, 1002, 1006, 1013, 1054, 1071, 1085, 1102, 1129, 1134, 1147, 1176, 1184, 1212, 1219, 1245, 1257, 1268, 1291, 1296, 1321, 1322, 1331, 1346, 1363, 1374, 1376, 1417, 1422, 1432, 1475, 1480, 1503, 1505, 1516, 1589, 1607, 1635, 1713, 3031, 3043, 3061, 3103, 3107, 3154, 3171, 3193, 3213, 3217, 3225
Zero-point energy: 150.4 kcal/mol
Entropy at 298.15 K (vibrations below 60 cm^-1 counted as 60): 631.2 J/(mol K)
Rotational constants (GHz): 0.624, 0.125, 0.121

## CO/C=C/[C@H]1OC[C@@](O[C@H](F)c2cnncn2)([N+](=O)[O-])C1(F)F, C11H11F3N4O5

34
CO/C=C/[C@H]1OC[C@@](O[C@H](F)c2cnncn2)([N+](=O)[O-])C1(F)F C11H11F3N4O5
C 4.658 0.309 -2.472
O 4.004 1.353 -1.767
C 2.740 1.103 -1.393
C 2.027 -0.009 -1.607
C 0.640 -0.096 -1.097
O -0.294 -0.315 -2.162
C -1.307 -1.241 -1.776
C -1.131 -1.449 -0.281
O -1.850 -0.451 0.376
C -1.903 -0.440 1.772
F -3.029 -1.107 2.169
C -2.001 1.004 2.195
C -3.100 1.514 2.883
N -3.158 2.795 3.235
N -2.134 3.584 2.925
C -1.104 3.048 2.275
N -0.977 1.779 1.881
N -1.599 -2.812 0.176
O -2.419 -3.384 -0.518
O -1.143 -3.210 1.236
C 0.391 -1.269 -0.156
F 0.850 -1.035 1.082
F 0.977 -2.404 -0.610
H 5.658 0.669 -2.685
H 4.708 -0.592 -1.861
H 4.135 0.090 -3.404
H 2.321 1.946 -0.860
H 2.415 -0.859 -2.146
H 0.372 0.807 -0.540
H -1.173 -2.184 -2.302
H -2.291 -0.832 -1.986
H -1.047 -0.936 2.220
H -3.944 0.899 3.153
H -0.293 3.724 2.046

Vibrational wavenumbers, cm⁻¹: 19, 28, 37, 39, 54, 65, 71, 96, 121, 138, 162, 166, 188, 220, 233, 246, 251, 290, 290, 306, 328, 352, 362, 383, 411, 418, 459, 484, 518, 527, 597, 635, 656, 674, 692, 719, 753, 797, 807, 826, 855, 898, 932, 963, 974, 976, 980, 988, 993, 1016, 1066, 1085, 1095, 1106, 1119, 1144, 1164, 1181, 1184, 1213, 1223, 1238, 1253, 1263, 1266, 1295, 1308, 1316, 1327, 1348, 1363, 1385, 1387, 1400, 1421, 1433, 1480, 1480, 1504, 1512, 1516, 1572, 1605, 1621, 1711, 3030, 3040, 3082, 3102, 3146, 3151, 3170, 3193, 3211, 3219, 3229
Zero-point energy: 150.3 kcal/mol
Entropy at 298.15 K (vibrations below 60 cm^-1 counted as 60): 633.7 J/(mol K)
Rotational constants (GHz): 0.330, 0.198, 0.139

## CO/C=C\[C@H]1OC[C@](O[C@H](F)c2cnncn2)([N+](=O)[O-])C1(F)F, C11H11F3N4O5

34
CO/C=C\[C@H]1OC[C@](O[C@H](F)c2cnncn2)([N+](=O)[O-])C1(F)F C11H11F3N4O5
C 1.777 -5.577 -0.563
O 1.509 -4.207 -0.301
C 2.471 -3.360 -0.728
C 2.451 -2.055 -0.453
C 1.382 -1.428 0.359
O 1.944 -0.599 1.373
C 0.891 0.190 1.899
C -0.048 0.499 0.721
O -0.064 1.846 0.470
C -0.622 2.311 -0.733
F 0.372 2.962 -1.405
C -1.712 3.308 -0.442
C -1.632 4.211 0.620
N -2.587 5.101 0.842
N -3.643 5.114 0.023
C -3.670 4.241 -0.974
N -2.742 3.319 -1.264
N -1.473 0.010 1.031
O -1.566 -1.111 1.497
O -2.391 0.760 0.766
C 0.515 -0.430 -0.403
F -0.450 -1.010 -1.142
F 1.259 0.325 -1.234
H 0.912 -6.133 -0.218
H 2.663 -5.908 -0.022
H 1.914 -5.745 -1.632
H 3.262 -3.800 -1.325
H 3.235 -1.425 -0.842
H 0.717 -2.183 0.788
H 1.308 1.114 2.285
H 0.352 -0.350 2.678
H -1.000 1.505 -1.359
H -0.795 4.220 1.302
H -4.540 4.284 -1.613

Vibrational wavenumbers, cm⁻¹: 16, 26, 30, 39, 44, 54, 69, 78, 115, 134, 153, 165, 173, 184, 201, 252, 259, 273, 300, 317, 340, 352, 363, 390, 429, 433, 463, 522, 526, 583, 618, 631, 634, 666, 690, 726, 740, 754, 807, 816, 850, 890, 917, 934, 950, 959, 986, 1003, 1006, 1031, 1070, 1072, 1091, 1099, 1120, 1141, 1147, 1162, 1171, 1184, 1203, 1224, 1244, 1256, 1286, 1297, 1320, 1323, 1331, 1351, 1368, 1373, 1376, 1412, 1419, 1452, 1473, 1496, 1502, 1507, 1513, 1591, 1608, 1632, 1727, 3032, 3064, 3070, 3105, 3128, 3156, 3162, 3168, 3213, 3214, 3228
Zero-point energy: 150.1 kcal/mol
Entropy at 298.15 K (vibrations below 60 cm^-1 counted as 60): 637.7 J/(mol K)
Rotational constants (GHz): 0.695, 0.133, 0.129